Bond dissociation enthalpies, calculated (gas phase, 298.15 K, ±0.6 kcal/mol)

NCc1cc2cccc(N)c2[nH]1:

bond: radicals formed; bond dissociation enthalpy (kcal/mol)
C-N: [NH2] + [CH2]c1cc2cccc(N)c2[nH]1; 72.1
C-C: [CH2]N + Nc1cccc2c[c][nH]c12; 104.6
C-N: NCc1cc2ccc[c]c2[nH]1 + [NH2]; 103.7
N-H: [NH]Cc1cc2cccc(N)c2[nH]1 + [H]; 100.6
C-H: N[CH]c1cc2cccc(N)c2[nH]1 + [H]; 81.4
C-H: NCc1[c]c2cccc(N)c2[nH]1 + [H]; 119.6
C-H: NCc1cc2[c]ccc(N)c2[nH]1 + [H]; 113.7
C-H: NCc1cc2c[c]cc(N)c2[nH]1 + [H]; 112.7
C-H: NCc1cc2cc[c]c(N)c2[nH]1 + [H]; 113.5
N-H: [NH]c1cccc2cc(CN)[nH]c12 + [H]; 84.7
N-H: NCC1=Cc2cccc(N)c2[N]1 + [H]; 87.3

NCc1cc2cccc(S)c2[nH]1:

C-N: [NH2] + [CH2]c1cc2cccc(S)c2[nH]1; 71.7
C-C: [CH2]N + Sc1cccc2c[c][nH]c12; 104.7
C-S: NCc1cc2ccc[c]c2[nH]1 + [SH]; 90.0
N-H: [NH]Cc1cc2cccc(S)c2[nH]1 + [H]; 100.6
C-H: N[CH]c1cc2cccc(S)c2[nH]1 + [H]; 81.2
C-H: NCc1[c]c2cccc(S)c2[nH]1 + [H]; 119.7
C-H: NCc1cc2[c]ccc(S)c2[nH]1 + [H]; 113.0
C-H: NCc1cc2c[c]cc(S)c2[nH]1 + [H]; 113.0
C-H: NCc1cc2cc[c]c(S)c2[nH]1 + [H]; 113.8
S-H: NCc1cc2cccc([S])c2[nH]1 + [H]; 76.2
N-H: NCC1=Cc2cccc(S)c2[N]1 + [H]; 93.1

NCc1cccc2cc(-c3ccccc3)[nH]c12:

C-N: [NH2] + [CH2]c1cccc2cc(-c3ccccc3)[nH]c12; 75.6
C-C: [CH2]N + [c]1cccc2cc(-c3ccccc3)[nH]c12; 100.0
C-C: NCc1cccc2c[c][nH]c12 + [c]1ccccc1; 126.1
N-H: [NH]Cc1cccc2cc(-c3ccccc3)[nH]c12 + [H]; 100.7
C-H: N[CH]c1cccc2cc(-c3ccccc3)[nH]c12 + [H]; 84.1
C-H: NCc1[c]ccc2cc(-c3ccccc3)[nH]c12 + [H]; 112.9
C-H: NCc1c[c]cc2cc(-c3ccccc3)[nH]c12 + [H]; 112.9
C-H: NCc1cc[c]c2cc(-c3ccccc3)[nH]c12 + [H]; 113.1
C-H: NCc1cccc2[c]c(-c3ccccc3)[nH]c12 + [H]; 119.3
C-H: NCc1cccc2cc(-c3[c]cccc3)[nH]c12 + [H]; 112.1
C-H: NCc1cccc2cc(-c3c[c]ccc3)[nH]c12 + [H]; 112.5
C-H: NCc1cccc2cc(-c3cc[c]cc3)[nH]c12 + [H]; 112.9
N-H: NCc1cccc2c1[N]C(c1ccccc1)=C2 + [H]; 92.4

NCc1cccc2cc(C(=O)O)[nH]c12:

C-N: [NH2] + [CH2]c1cccc2cc(C(=O)O)[nH]c12; 74.8
C-C: [CH2]N + O=C(O)c1cc2ccc[c]c2[nH]1; 99.7
C-C: NCc1cccc2c[c][nH]c12 + O=[C]O; 115.0
C-O: NCc1cccc2cc([C]=O)[nH]c12 + [OH]; 109.7
N-H: [NH]Cc1cccc2cc(C(=O)O)[nH]c12 + [H]; 100.9
C-H: N[CH]c1cccc2cc(C(=O)O)[nH]c12 + [H]; 83.0
C-H: NCc1[c]ccc2cc(C(=O)O)[nH]c12 + [H]; 112.9
C-H: NCc1c[c]cc2cc(C(=O)O)[nH]c12 + [H]; 113.1
C-H: NCc1cc[c]c2cc(C(=O)O)[nH]c12 + [H]; 113.4
C-H: NCc1cccc2[c]c(C(=O)O)[nH]c12 + [H]; 120.5
O-H: NCc1cccc2cc(C([O])=O)[nH]c12 + [H]; 110.8
N-H: NCc1cccc2c1[N]C(C(=O)O)=C2 + [H]; 98.0